**Conformers, calculated (isolated molecules, atoms numbered as in the SMILES, hydrogens last, from a machine-learned potential, ±0.004 eV)**

COc1cc2ccc(C(C)(C)C)cc2o1:

{"conformer": "1", "shape": "C1-O2-C3-C4 1°; C7-C8-C9-C10 60°", "energy_above_the_lowest_ev": 0.000}
{"conformer": "2", "shape": "C1-O2-C3-C4 0°; C7-C8-C9-C10 0°", "energy_above_the_lowest_ev": 0.009}
{"conformer": "3", "shape": "C1-O2-C3-C4 179°; C7-C8-C9-C10 -180°", "energy_above_the_lowest_ev": 0.069}
{"conformer": "4", "shape": "C1-O2-C3-C4 -180°; C7-C8-C9-C10 0°", "energy_above_the_lowest_ev": 0.080}

COc1cc2ccc(C(C)=O)cc2o1:

{"conformer": "1", "shape": "C1-O2-C3-C4 0°; C7-C8-C9-C10 -1°", "energy_above_the_lowest_ev": 0.000}
{"conformer": "2", "shape": "C1-O2-C3-C4 1°; C7-C8-C9-C10 -180°", "energy_above_the_lowest_ev": 0.004}
{"conformer": "3", "shape": "C1-O2-C3-C4 179°; C7-C8-C9-C10 0°", "energy_above_the_lowest_ev": 0.050}
{"conformer": "4", "shape": "C1-O2-C3-C4 179°; C7-C8-C9-C10 180°", "energy_above_the_lowest_ev": 0.069}

COc1cc2ccc(CN)cc2o1:

{"conformer": "1", "shape": "C1-O2-C3-C4 0°; C7-C8-C9-N10 86°; C8-C9-N10-H22 -58°", "energy_above_the_lowest_ev": 0.000}
{"conformer": "2", "shape": "C1-O2-C3-C4 0°; C7-C8-C9-N10 47°; C8-C9-N10-H22 -178°", "energy_above_the_lowest_ev": 0.009}
{"conformer": "3", "shape": "C1-O2-C3-C4 -174°; C7-C8-C9-N10 -143°; C8-C9-N10-H22 -177°", "energy_above_the_lowest_ev": 0.065}
{"conformer": "4", "shape": "C1-O2-C3-C4 180°; C7-C8-C9-N10 89°; C8-C9-N10-H22 -58°", "energy_above_the_lowest_ev": 0.070}